Computed forces (±0.2 kcal/mol/Å), one bond to hydrogen stretched or pressed. Atoms in the order of the SMILES, hydrogens last

| molecule | bond | relaxed length (Å) | length (Å) | force on H, away from its neighbour (kcal/mol/Å) | energy above the relaxed shape (kcal/mol) |
| --- | --- | --- | --- | --- | --- |
| CC(C)(C)/C=C/[C@H](O)c1ccncc1 | C5–H24 | 1.089 | 1.417 | -103.7 | 23.1 |
| CS(=O)(=O)CC[C@H](Br)CCO | C9–H21 | 1.092 | 1.201 | -59.7 | 3.6 |
| O=[N+]([O-])OCCc1ccco1 | C5–H12 | 1.088 | 1.305 | -93.2 | 12.5 |